One bond to hydrogen stretched or pressed, computed positions (Å) and forces (meV/Å, ±9). Atoms in the order of the SMILES, hydrogens last

molecule,bond,relaxed length (Å),length (Å),"force on H, away from its neighbour (meV/Å)",energy above the relaxed shape (meV)
CO[C@@](O)(CCCO)C(C)C,C10–H25,1.090,1.418,-4442,985

# CO[C@@](O)(CCCO)C(C)C

atom x y z Fx Fy Fz
C1 2.344 1.437 0.649 8 20 17
O2 1.108 0.776 0.852 -2 -9 -21
C3 0.600 0.064 -0.261 -38 -31 31
O4 1.516 -0.937 -0.658 3 10 20
C5 -0.709 -0.546 0.230 39 -53 46
C6 -0.552 -1.448 1.449 11 17 -27
C7 -1.894 -1.994 1.899 -21 -1 -37
O8 -1.784 -2.875 3.005 9 -5 31
C9 0.431 0.967 -1.491 -403 -120 74
C10 -0.150 0.222 -2.688 -3323 -688 572
C11 -0.389 2.213 -1.181 31 76 40
H12 3.061 0.789 0.147 11 -14 -9
H13 2.223 2.354 0.070 -2 4 4
H14 2.719 1.693 1.636 -3 -1 -13
H15 1.620 -1.542 0.082 -11 13 -27
H16 -1.394 0.267 0.474 -12 16 -5
H17 -1.146 -1.115 -0.590 2 8 6
H18 0.094 -2.302 1.230 -3 0 0
H19 -0.092 -0.887 2.262 8 8 25
H20 -2.575 -1.168 2.128 5 0 -1
H21 -2.348 -2.582 1.101 5 13 15
H22 -1.423 -2.381 3.743 -3 -10 -9
H23 1.445 1.273 -1.762 1 -36 -93
H24 -0.086 0.848 -3.578 -318 -47 42
H25 -1.519 -0.085 -2.485 4277 972 -706
H26 0.390 -0.703 -2.880 -284 -102 65
H27 -1.436 1.961 -1.012 7 -31 -10
H28 -0.022 2.734 -0.298 8 -11 -23
H29 -0.352 2.900 -2.026 -4 0 -6